## Computed reaction energies (isolated molecules, 298.15 K, machine-learned potential, ±0.03 eV)

{"reaction": "O=C(Cc1ccc(C(F)(F)F)cc1)OO + dimethyl sulfide (CSC) -> O=C(O)Cc1ccc(C(F)(F)F)cc1 + dimethyl sulfoxide (CS(C)=O)", "delta_h_ev": -2.069}
{"reaction": "O=C(Cc1ccc(C(F)(F)F)cc1)OO + methane (C) -> peracetic acid (CC(=O)OO) + Cc1ccc(C(F)(F)F)cc1", "delta_h_ev": 0.007}
{"reaction": "O=C(Cc1ccccc1)OO + methane (C) -> peracetic acid (CC(=O)OO) + toluene (Cc1ccccc1)", "delta_h_ev": 0.048}
{"reaction": "O=C(Cc1ccccc1)OO + nitric acid (O[N+](=O)[O-]) -> O=C(Cc1ccccc1[N+](=O)[O-])OO + water (O)", "delta_h_ev": -1.219}
{"reaction": "O=C(Cc1cccs1)OO + methane (C) -> peracetic acid (CC(=O)OO) + 2-methylthiophene (Cc1cccs1)", "delta_h_ev": -0.005}
{"reaction": "O=C(Cc1cccs1)OO + dimethyl sulfide (CSC) -> 2-carboxymethylthiophene (O=C(O)Cc1cccs1) + dimethyl sulfoxide (CS(C)=O)", "delta_h_ev": -2.069}
{"reaction": "O=C(O)CCC(=O)OO + methane (C) -> CCCC(=O)OO + formic acid (O=CO)", "delta_h_ev": 0.412}
{"reaction": "O=C(O)CCC(=O)OO + chlorine (ClCl) -> O=C(CC(Cl)C(=O)O)OO + hydrogen chloride (Cl)", "delta_h_ev": -1.042}